Conformers of O=C(N[C@H]1CCC[C@H]1/C=C\c1c[nH]cn1)[C@]12CCCC[C@H]1CC2, calculated (isolated molecules, atoms numbered as in the SMILES, hydrogens last, ±0.4 kJ/mol):

conformer: shape | relative energy (kJ/mol)
- 1: O1-C2-N3-C4 6°; C2-N3-C4-C5 93°; C7-C8-C9-C10 -149°; C9-C10-C11-C12 -16°; O1-C2-C16-C17 103° | 0.00
- 2: O1-C2-N3-C4 -7°; C2-N3-C4-C5 75°; C7-C8-C9-C10 -153°; C9-C10-C11-C12 -14°; O1-C2-C16-C17 -82° | 3.49
- 3: O1-C2-N3-C4 5°; C2-N3-C4-C5 79°; C7-C8-C9-C10 -94°; C9-C10-C11-C12 19°; O1-C2-C16-C17 -73° | 7.60
- 4: O1-C2-N3-C4 -1°; C2-N3-C4-C5 145°; C7-C8-C9-C10 -91°; C9-C10-C11-C12 14°; O1-C2-C16-C17 3°; C2 on C16 axial; C23 on C16 axial; C22 on C21 axial | 13.82